**Conformers (computed, gas phase, atoms numbered as in the SMILES, hydrogens last, ±0.4 kJ/mol)**

**CN(C)COC(=O)CBr**

| conformer | shape | ΔE (kJ/mol) |
| --- | --- | --- |
| 1 | C1-N2-C4-O5 -61°; N2-C4-O5-C6 -97°; C4-O5-C6-O7 -6°; O5-C6-C8-Br9 -77° | 0.0 |
| 2 | C1-N2-C4-O5 65°; N2-C4-O5-C6 176°; C4-O5-C6-O7 4°; O5-C6-C8-Br9 76° | 3.6 |
| 3 | C1-N2-C4-O5 -65°; N2-C4-O5-C6 -179°; C4-O5-C6-O7 0°; O5-C6-C8-Br9 179° | 7.0 |
| 4 | C1-N2-C4-O5 -65°; N2-C4-O5-C6 -178°; C4-O5-C6-O7 1°; O5-C6-C8-Br9 -142° | 8.0 |
| 5 | C1-N2-C4-O5 166°; N2-C4-O5-C6 -178°; C4-O5-C6-O7 4°; O5-C6-C8-Br9 77° | 16.4 |

**Fc1ccc(/C=C/C=C/C(F)F)cc1**

| conformer | shape | ΔE (kJ/mol) |
| --- | --- | --- |
| 1 | C4-C5-C6-C7 -9°; C6-C7-C8-C9 179°; C8-C9-C10-F11 -121° | 0.0 |
| 2 | C4-C5-C6-C7 12°; C6-C7-C8-C9 30°; C8-C9-C10-F11 120° | 12.5 |
| 3 | C4-C5-C6-C7 -167°; C6-C7-C8-C9 31°; C8-C9-C10-F11 124° | 15.4 |

**Fc1ccc(/C=C/C=C\C(F)F)cc1**

| conformer | shape | ΔE (kJ/mol) |
| --- | --- | --- |
| 1 | C4-C5-C6-C7 176°; C6-C7-C8-C9 180°; C8-C9-C10-F11 123° | 0.0 |
| 2 | C4-C5-C6-C7 14°; C6-C7-C8-C9 39°; C8-C9-C10-F11 -98° | 7.5 |

**Fc1ccc(/C=C\C=C/C(F)F)cc1**

| conformer | shape | ΔE (kJ/mol) |
| --- | --- | --- |
| 1 | C4-C5-C6-C7 39°; C6-C7-C8-C9 -169°; C8-C9-C10-F11 -125° | 0.0 |
| 2 | C4-C5-C6-C7 -42°; C6-C7-C8-C9 172°; C8-C9-C10-F11 112° | 0.1 |
| 3 | C4-C5-C6-C7 -140°; C6-C7-C8-C9 55°; C8-C9-C10-F11 125° | 9.9 |